Geometry (calculated, isolated molecules, Å, at the energy minimum)

33
C12H15NO5
H -0.737 0.754 1.804
O 1.029 6.113 1.634
N 0.329 5.217 2.082
H -1.078 -6.018 -0.539
H 2.026 4.518 0.168
C -0.295 2.840 1.991
H 1.857 -0.114 -0.731
C -0.135 1.577 1.441
C -0.498 -4.026 -1.068
H -0.879 -4.093 -2.088
O -1.145 -2.289 0.470
C -0.657 -2.608 -0.591
O -0.640 -5.014 1.150
H 0.933 -0.766 0.627
H 0.710 0.246 -2.937
H -2.267 -4.787 -0.112
H -1.181 -0.177 -0.573
C -0.210 0.452 -2.391
C 0.493 3.875 1.510
C -1.197 -5.011 -0.148
O -0.179 -1.730 -1.482
O -0.498 5.356 2.971
C -0.244 -0.336 -1.104
H 0.571 -4.242 -1.109
H 2.304 2.245 -0.810
H -1.056 0.188 -3.022
H -0.823 -4.144 1.519
C 0.925 -0.024 -0.171
C 1.431 3.686 0.509
C 1.576 2.413 -0.028
H -0.256 1.518 -2.176
C 0.799 1.349 0.427
H -1.009 3.033 2.777

Structure: C[C@H](Cc1ccc([N+](=O)[O-])cc1)OC(=O)CCO

32
C13H16O3
C 2.106 -1.849 -0.491
H 3.571 -2.306 1.825
H 0.189 2.507 -0.184
C -0.568 1.933 -0.722
C -1.426 1.167 0.246
H 0.354 2.464 -3.305
C 0.984 1.802 -2.713
H -3.180 1.235 -0.989
C 1.640 -1.736 0.933
O 0.953 -1.393 -2.555
C -0.895 0.698 1.448
H -4.569 -0.088 0.560
H 3.143 -1.516 -0.550
H 0.576 -1.872 1.097
H 1.721 2.405 -2.184
C -1.678 -0.049 2.323
H -1.252 -0.403 3.252
C 0.139 1.032 -1.723
H -3.611 -0.913 2.689
H -0.582 0.401 -2.245
C -2.755 0.873 -0.061
O 2.203 -0.682 1.712
H 0.138 0.903 1.693
H 2.145 -2.391 2.979
H 1.497 1.120 -3.386
C -3.002 -0.337 2.007
O 0.986 0.168 -0.933
C 1.288 -1.025 -1.458
C -3.540 0.127 0.812
H 2.058 -2.882 -0.832
H -1.179 2.641 -1.286
C 2.546 -2.032 2.041

Structure: C[C@H](Cc1ccccc1)OC(=O)C[C@H]1CO1

32
C13H16O3
H -1.866 0.549 3.412
H 2.195 1.961 -0.010
C 0.675 1.104 1.227
H -0.611 -1.560 3.742
H -0.699 2.144 -0.938
C 0.889 2.894 -2.190
H 0.316 2.774 -3.107
C 1.373 -0.087 1.421
H 1.935 2.671 -2.401
H 0.814 3.931 -1.867
H -2.143 -2.464 -2.096
H -0.652 -2.990 0.572
H -2.342 -3.568 0.137
H 0.179 -1.659 -2.815
C -0.131 -1.622 -1.770
C -0.527 -0.209 -1.433
C -1.246 -2.588 -1.502
O 0.523 0.620 -1.580
C 1.133 2.101 0.199
C 0.916 -1.043 2.323
H 2.282 -0.265 0.860
O -1.627 0.131 -1.083
H 0.740 -1.889 -1.171
C -0.253 -0.819 3.041
C 0.363 1.976 -1.112
C -0.957 0.367 2.857
H 1.001 3.119 0.572
H 1.474 -1.958 2.466
C -0.494 1.320 1.958
H -1.051 2.237 1.813
O -0.840 -3.946 -1.325
C -1.372 -3.230 -0.201

Structure: C[C@H](Cc1ccccc1)OC(=O)C[C@@H]1CO1

27
C11H13FO2
C 0.520 -0.218 0.620
H -2.220 -0.515 0.182
C -0.097 -2.539 -0.167
H -2.701 1.083 0.768
F 0.112 3.734 3.201
H -1.959 -0.078 1.877
C -0.586 0.825 0.497
H 1.176 0.010 -1.987
C -0.224 -3.493 -1.173
C -1.954 0.298 0.855
H -0.614 -4.473 -0.938
C 0.149 -3.185 -2.476
H -0.578 1.246 -0.508
C 0.811 3.906 2.034
H 1.877 3.920 2.254
C 0.652 -1.921 -2.767
H 0.528 4.856 1.585
H 0.948 -1.675 -3.777
C 0.406 -1.271 -0.449
O 1.121 2.826 -0.049
C 0.558 2.815 1.018
O -0.314 1.904 1.429
H -0.388 -2.783 0.846
C 0.780 -0.972 -1.760
H 0.052 -3.924 -3.258
H 0.465 -0.670 1.611
H 1.480 0.290 0.531

Structure: C[C@H](Cc1ccccc1)OC(=O)CF

29
C11H14O4
C -1.563 0.940 -0.855
C 1.583 -1.513 0.968
H 3.682 -1.955 0.464
H -0.675 2.831 -1.136
C -0.371 1.826 -0.843
O 2.268 0.345 -0.404
O -1.323 -0.397 -1.004
H 0.613 -1.975 0.782
H -1.481 2.109 1.693
H -2.509 -2.092 -1.077
C -3.529 -0.127 -0.801
H -0.714 3.646 1.264
O 2.526 -3.729 0.417
O 0.560 0.595 1.041
C 2.670 -2.312 0.315
C 1.537 -0.103 0.444
H -3.371 2.115 -0.606
H 1.273 2.418 0.397
H 1.394 -3.117 -1.279
C -2.530 -1.024 -0.966
H -4.580 -0.346 -0.743
C 0.313 1.920 0.525
H 3.197 -3.331 -1.564
C 2.397 -3.112 -0.871
C -0.526 2.617 1.568
H -0.007 2.627 2.524
H 1.715 -1.481 2.051
C -2.897 1.157 -0.729
H 0.351 1.469 -1.575

Structure: C[C@H](Cc1ccco1)OC(=O)C[C@@H]1CO1

26
C10H12O4
C 0.351 0.358 -1.888
O -1.733 0.847 1.573
H 0.222 -0.626 -2.339
H -1.081 -2.339 1.561
C -0.806 0.626 -0.938
H -2.944 0.830 -0.920
H 2.525 -1.580 -1.091
C 3.650 0.165 -0.204
H 3.745 2.357 0.211
O 2.082 1.641 -0.790
C 2.594 -0.526 -0.883
C -2.144 0.673 -1.640
O -2.819 -2.528 3.422
H -2.605 -0.530 3.552
H 4.554 -0.251 0.204
C -1.276 -0.212 1.225
C -2.290 -1.490 3.116
H -2.160 1.495 -2.354
H -2.323 -0.259 -2.176
O -0.798 -0.473 0.004
C -1.153 -1.415 2.125
C 3.286 1.468 -0.178
H -0.633 1.545 -0.380
H -0.227 -1.286 2.693
C 1.673 0.411 -1.217
H 0.312 1.099 -2.689

Structure: C[C@H](Cc1ccco1)OC(=O)CC=O